**Calculated tautomers (gas phase, 298.15 K, ±0.4 kcal/mol)**

tautomer A: tautomer B, ΔH (A to B) (kcal/mol), ΔG (A to B) (kcal/mol)
- CN(C)C=C(S)C=O: CN(C)CC(S)=C=O, 12.2, 12.1
- CN(C)CC(=S)C=O: CN(C)CC(S)=C=O, -1.4, -2.0
- COC(O)=CC(F)=C=O: COC(=O)CC(F)=C=O, -21.6, -21.6